Bonds broken and formed (computed, gas phase, 298.15 K, bond dissociation enthalpies in kcal/mol, machine-learned potential, ±0.6 kcal/mol):

COc1cccc(C(=O)CC(C)(C)C)c1 + Br (hydrogen bromide) -> CBr (bromomethane) + CC(C)(C)CC(=O)c1cccc(O)c1: ΔH -5.3 kcal/mol
  broken: C-O in COc1cccc(C(=O)CC(C)(C)C)c1 66.3, Br-H in Br (hydrogen bromide) 87.2
  formed: C-Br in CBr (bromomethane) 70.2, O-H in CC(C)(C)CC(=O)c1cccc(O)c1 88.6